Geometry (computed, isolated molecules, Å, at the energy minimum):

26
C10H11N3O2
C -1.3737 -3.4942 0.9881
H 0.2072 -3.3581 -1.7388
C -2.0553 -4.0520 2.1087
H -0.1497 1.4736 -2.0039
C -0.8180 -4.1913 -0.0621
H 2.4043 2.4370 1.2453
C 0.2490 2.8085 1.0599
O -0.3474 0.2926 -0.3258
N -1.1888 -2.1436 0.8351
C 1.5938 1.7507 -0.6827
C -0.0482 -0.8136 -0.9783
N -2.6013 -4.5361 3.0072
H 0.0459 3.7324 1.5973
C 1.6736 2.7421 0.4996
C 0.0978 1.5315 -0.9476
H -0.7726 -5.2426 -0.2767
H 1.9694 3.7272 0.1381
H -1.6532 2.3943 0.0058
H -0.5748 3.5466 -0.7951
C -0.6114 2.6385 -0.1894
N -0.2845 -3.2395 -0.8689
O 0.5515 -0.8888 -2.0285
H 0.0681 1.9751 1.7393
H 2.0775 2.1413 -1.5761
C -0.5298 -2.0307 -0.2941
H 2.0705 0.7992 -0.4566

Structure: N#Cc1c[nH]c(C(=O)OC2CCCC2)n1

33
C10H18N2O3
H 0.5496 4.1233 2.9981
H 1.2965 -2.0528 1.4191
O 0.3989 4.0200 2.0564
H 1.5944 -1.7334 -0.9252
H 0.3665 4.7544 -1.4066
C -0.4230 -1.5391 -1.5570
C 0.6670 -1.3433 -0.5006
H 0.3680 0.0945 2.5152
H 0.8916 -2.9723 -3.3309
C -0.5684 -2.9692 -2.0474
H 0.8748 4.6182 0.2515
C -0.7621 -1.4911 1.5957
C -0.0680 2.2246 0.7664
H -0.8450 -3.6341 -1.2311
N 0.1843 2.6326 1.9520
H -1.3508 0.4203 2.4343
N 0.5136 4.1964 -0.5842
H -0.1987 -0.8938 -2.4129
H 0.2102 -3.1536 0.6037
H 1.7819 0.2624 0.4071
H -1.3968 -1.2119 -1.1852
C 0.8784 0.1425 -0.1991
O 0.6394 -3.5036 -2.5734
C -0.2983 0.7494 0.5805
O -0.8704 2.6185 -1.4211
H -0.8899 -2.0323 2.5343
C -0.1942 3.0483 -0.5036
C -0.5161 -0.0127 1.8819
H 1.0322 0.6912 -1.1306
H -1.6985 -1.6047 1.0427
H -1.1937 0.6695 -0.0401
C 0.3931 -2.0973 0.8037
H -1.3663 -3.0211 -2.7935

Structure: NC(=O)/C(=N\O)[C@@H]1CCC[C@@H](CCO)C1

33
C10H18N2O3
C 0.6515 -2.8155 0.2561
H -0.1207 1.3464 1.8986
H 1.7879 4.6415 0.3730
C -0.0373 2.0834 -0.7742
O 0.0284 3.5619 -2.4734
C 0.3403 -0.3565 -0.2571
H -1.1879 -1.8547 -0.2449
O 1.9352 2.1835 0.5398
C 1.0789 2.8120 -0.0537
C -0.7051 -1.3669 1.7812
O -0.1268 -3.5014 -1.8825
C 1.0575 -3.2103 -1.1469
N -0.5400 2.4017 -1.9075
H 0.4825 4.6270 -0.7583
H -0.4452 3.6223 -3.3055
H 1.5593 -2.6007 0.8282
N 1.0018 4.1646 -0.0336
C -1.0091 1.0831 1.3197
H 0.1246 -3.7706 -2.7667
H 0.1695 -3.6753 0.7281
C -0.6071 0.8432 -0.1369
H 1.6160 -2.4029 -1.6280
C -1.6434 -0.1728 1.9054
H -1.7025 1.9247 1.3802
H -1.9061 -0.0035 2.9506
H 0.5760 -0.5076 -1.3123
H 1.2742 -0.1306 0.2618
H 0.1937 -1.1818 2.3800
H -2.5747 -0.3891 1.3737
C -0.2895 -1.6164 0.3334
H -1.5101 0.6134 -0.7097
H -1.1789 -2.2635 2.1870
H 1.7070 -4.0888 -1.1054

Structure: NC(=O)/C(=N\O)[C@@H]1CCC[C@H](CCO)C1

43
C11H20N5O3PS3
C -1.5555 0.6918 0.6015
H -5.2992 -0.0867 -1.2652
H 3.3710 -0.1223 3.0029
H -0.0157 -0.1904 -0.5518
H 3.2094 -1.8134 -0.5227
N -2.4632 0.5932 -0.5271
H 0.4566 -3.1556 -1.9183
S -1.6202 -0.7067 1.7532
O 0.2176 1.8491 -0.6492
C 0.1551 -0.5582 2.1805
H 0.7629 0.9140 -2.4236
H -3.9290 0.4650 -2.2960
C 3.2782 -0.7886 2.1502
C -2.4613 -2.1042 -2.3348
S -4.1900 -1.9395 -2.1752
H 0.8872 3.6404 0.6569
H 0.6111 -1.5305 2.0072
N -3.4316 -0.1593 -0.3398
H 0.3941 2.6514 -2.4928
H -0.9253 1.4610 -2.3479
H 1.5624 -2.0384 0.0923
H 1.8664 -1.0121 -1.3371
H 4.2728 -1.1208 1.8514
P 2.5788 0.1253 0.7226
H 2.5336 2.9868 0.9315
C 1.6098 3.3182 1.3956
H -1.7713 1.6328 1.1064
H 2.6921 -1.6633 2.4323
O -0.4067 2.3763 2.7383
C -0.1139 0.7000 0.0801
N -0.4214 -2.7237 -2.1470
C -4.2582 -0.2457 -1.5400
O 1.8789 1.6739 3.3705
C -1.6495 -2.9868 -1.6646
S 0.9228 2.0005 2.3457
N -1.6854 -1.3492 -3.1689
H 0.2678 -0.3184 3.2359
H 1.8044 4.0898 2.1385
N -0.4457 -1.7226 -3.0446
C 0.0970 1.6999 -2.0621
H -1.8525 -3.7240 -0.9112
C 0.8170 0.5121 1.2924
C 2.2486 -1.3215 -0.3659

Structure: CO[C@@H]1[C@@H](/N=N/CSc2c[nH]nn2)SC[C@]1(P(C)C)S(C)(=O)=O